Reaction energies (calculated, gas phase, 298.15 K, from a machine-learned potential, ±0.7 kcal/mol):

{"reaction": "C#CCCC(=NCC(=C)C)OC + C ⇌ C#CCCC + C=C(C)CN=COC", "type": "exchange of groups with methane", "delta_h_kcal_per_mol": 6.6, "delta_g_kcal_per_mol": 3.8}
{"reaction": "C#CCCC(=NCC(=C)C)OC + C ⇌ C#CC + C=C(C)CN=C(CC)OC", "type": "exchange of groups with methane", "delta_h_kcal_per_mol": 2.2, "delta_g_kcal_per_mol": 0.5}
{"reaction": "C#CCCC(=NCC(=C)C)OC + Br ⇌ C#CCCC(=NCC(C)(C)Br)OC", "type": "addition of hydrogen bromide to the C=C bond", "delta_h_kcal_per_mol": -20.7, "delta_g_kcal_per_mol": -9.3}
{"reaction": "C#CCCC(=NCC(=C)C)OC + Cl ⇌ C#CCCC(=NCC(C)(C)Cl)OC", "type": "addition of hydrogen chloride to the C=C bond", "delta_h_kcal_per_mol": -19.1, "delta_g_kcal_per_mol": -7.8}
{"reaction": "CNC(=NO)c1nnc[nH]1 + C ⇌ CNC=NO + Cc1nnc[nH]1", "type": "exchange of groups with methane", "delta_h_kcal_per_mol": 7.7, "delta_g_kcal_per_mol": 4.8}
{"reaction": "CNC(=NO)c1nnc[nH]1 + [H][H] ⇌ CNC(NO)c1nnc[nH]1", "type": "hydrogenation of the C=N bond", "delta_h_kcal_per_mol": -6.3, "delta_g_kcal_per_mol": 2.5}
{"reaction": "CNC(=NO)c1nnc[nH]1 + O[N+](=O)[O-] ⇌ CNC(=NO)c1nnc([N+](=O)[O-])[nH]1 + O", "type": "nitration of the aromatic ring with nitric acid", "delta_h_kcal_per_mol": -21.7, "delta_g_kcal_per_mol": -20.3}
{"reaction": "CNC(=NO)c1nnc[nH]1 + ClCl ⇌ CNC(=NO)c1nnc(Cl)[nH]1 + Cl", "type": "chlorination of the aromatic ring", "delta_h_kcal_per_mol": -25.7, "delta_g_kcal_per_mol": -25.2}
{"reaction": "CC(C)(C)CC(=O)OCS(C)(=O)=O + O ⇌ CC(C)(C)CC(=O)O + CS(=O)(=O)CO", "type": "hydrolysis of the C(=O)-O bond", "delta_h_kcal_per_mol": 0.7, "delta_g_kcal_per_mol": -1.6}
{"reaction": "CC(C)(C)CC(=O)OCS(C)(=O)=O + C ⇌ CC(C)C + CCC(=O)OCS(C)(=O)=O", "type": "exchange of groups with methane", "delta_h_kcal_per_mol": 5.1, "delta_g_kcal_per_mol": 2.2}
{"reaction": "CC(C)(C)CC(=O)OCS(C)(=O)=O + ClCl ⇌ CC(C)(C)C(Cl)C(=O)OCS(C)(=O)=O + Cl", "type": "chlorination of a saturated carbon", "delta_h_kcal_per_mol": -25.6, "delta_g_kcal_per_mol": -24.8}
{"reaction": "CC(C)(C)CC(=O)OCS(C)(=O)=O + ClCl ⇌ CC(C)(CCl)CC(=O)OCS(C)(=O)=O + Cl", "type": "chlorination of a saturated carbon", "delta_h_kcal_per_mol": -29.1, "delta_g_kcal_per_mol": -28.4}
{"reaction": "OCc1cc(Br)ccc1Br + ClCl ⇌ OC(Cl)c1cc(Br)ccc1Br + Cl", "type": "chlorination of a saturated carbon", "delta_h_kcal_per_mol": -31.7, "delta_g_kcal_per_mol": -31.0}
{"reaction": "OCc1cc(Br)ccc1Br + C ⇌ CO + Cc1cc(Br)ccc1Br", "type": "exchange of groups with methane", "delta_h_kcal_per_mol": 4.0, "delta_g_kcal_per_mol": 1.8}
{"reaction": "OCc1cc(Br)ccc1Br + Cl ⇌ OCc1cc(Cl)ccc1Br + Br", "type": "exchange of bromine for chlorine", "delta_h_kcal_per_mol": 1.1, "delta_g_kcal_per_mol": 1.1}
{"reaction": "OCc1cc(Br)ccc1Br + Cl ⇌ OCc1cc(Br)ccc1Cl + Br", "type": "exchange of bromine for chlorine", "delta_h_kcal_per_mol": 1.1, "delta_g_kcal_per_mol": 0.8}